**Reaction thermochemistry, calculated (isolated molecules, 298.15 K, machine-learned potential, ±0.6 kcal/mol)**

reaction: type, ΔH (kcal/mol)
CO (methanol) + O=C(O)CC1CC1 (carboxymethylcyclopropane) ⇌ COOC(=O)CC1CC1 + [H][H] (hydrogen): reverse of the reduction of the peroxide with hydrogen, 73.5
COOC(=O)CC1(Cl)CC1 + Cl (hydrogen chloride) ⇌ COOC(=O)CC1CC1 + ClCl (chlorine): reverse of the chlorination of a saturated carbon, 29.2
CCC1CC1 (ethylcyclopropane) + COOC=O ⇌ COOC(=O)CC1CC1 + C (methane): reverse of the exchange of groups with methane, -9.7
CC1CC1 (methylcyclopropane) + COOC(C)=O ⇌ COOC(=O)CC1CC1 + C (methane): reverse of the exchange of groups with methane, -2.5